## Geometry and vibrations of OB(O)[SiH2]CCCl, C2H8BClO2Si (calculated, gas phase, Å, at the energy minimum)

15
OB(O)[SiH2]CCCl
O 1.8993 -1.3750 1.1448
B 1.4805 -1.0873 -0.1168
O 1.5998 -2.0662 -1.0621
Si 0.7427 0.7688 -0.4467
C -0.7391 1.1478 0.6610
C -2.0424 0.5504 0.1690
Cl -1.9013 -1.2247 -0.0694
H 2.2137 -2.2812 1.2189
H 1.2500 -1.8143 -1.9166
H 1.7789 1.7955 -0.1941
H 0.3019 0.9153 -1.8583
H -0.8713 2.2313 0.7218
H -0.5247 0.7946 1.6715
H -2.3309 0.9566 -0.7964
H -2.8571 0.6884 0.8735

Harmonic vibrations (cm^-1): 32, 51, 68, 134, 199, 223, 345, 365, 439, 528, 553, 582, 628, 656, 676, 735, 738, 875, 945, 952, 1013, 1025, 1032, 1139, 1186, 1301, 1307, 1329, 1384, 1451, 1500, 2199, 2228, 3035, 3083, 3092, 3147, 3815, 3890
Zero-point energy: 286.4 kJ/mol
Entropy at 298.15 K (vibrations below 60 cm^-1 counted as 60): 407.1 J/(mol K)
Rotational constants (GHz): 2.140, 1.191, 0.942